## Proton affinities (calculated, isolated molecules, 298.15 K, ±3 kJ/mol)

### CC(=O)OCOC(=O)c1cccc(OC(C)=O)c1

ion formed                           atom  proton affinity (kJ/mol)
CC(=O)OCOC(=[OH+])c1cccc(OC(C)=O)c1  O     885
CC(=O)OCOC(=O)c1cccc(OC(C)=[OH+])c1  O     833
CC(=O)OC[OH+]C(=O)c1cccc(OC(C)=O)c1  O     795

### CC(=O)OCOC(=O)c1cccc(S)c1

ion formed                      atom  proton affinity (kJ/mol)
CC(=O)OCOC(=[OH+])c1cccc(S)c1   O     877
CC(=[OH+])OCOC(=O)c1cccc(S)c1   O     873
CC(=O)OCOC(=O)c1cccc([SH2+])c1  S     783
CC(=O)OC[OH+]C(=O)c1cccc(S)c1   O     780

### CC(=O)OCOC(=O)c1ccccc1

ion formed                  atom  proton affinity (kJ/mol)
CC(=O)OCOC(=[OH+])c1ccccc1  O     881

### CC(=O)Oc1cccc(C(=O)OCC(=O)O)c1

ion formed                          atom  proton affinity (kJ/mol)
CC(=O)Oc1cccc(C(=[OH+])OCC(=O)O)c1  O     861
CC(=[OH+])Oc1cccc(C(=O)OCC(=O)O)c1  O     834
CC(=O)Oc1cccc(C(=O)[OH+]CC(=O)O)c1  O     788

### CC(=O)Oc1cccc(C(=O)OCC(C)(C)C)c1

ion formed                            atom  proton affinity (kJ/mol)
CC(=O)Oc1cccc(C(=[OH+])OCC(C)(C)C)c1  O     868
CC(=O)Oc1cccc(C(=O)[OH+]CC(C)(C)C)c1  O     796
CC(=O)[OH+]c1cccc(C(=O)OCC(C)(C)C)c1  O     759

### CC(=O)Oc1cccc(C(=O)OCC(C)C)c1

ion formed                         atom  proton affinity (kJ/mol)
CC(=O)Oc1cccc(C(=[OH+])OCC(C)C)c1  O     868
CC(=[OH+])Oc1cccc(C(=O)OCC(C)C)c1  O     838
CC(=O)Oc1cccc(C(=O)[OH+]CC(C)C)c1  O     792
CC(=O)[OH+]c1cccc(C(=O)OCC(C)C)c1  O     760

### CC(=O)Oc1cccc(C(=O)OCC(N)=O)c1

ion formed                          atom  proton affinity (kJ/mol)
CC(=O)Oc1cccc(C(=O)OCC(N)=[OH+])c1  O     899
CC(=[OH+])Oc1cccc(C(=O)OCC(N)=O)c1  O     833
CC(=O)[OH+]c1cccc(C(=O)OCC(N)=O)c1  O     755

### CC(=O)Oc1cccc(C(=O)OCC=O)c1

ion formed                       atom  proton affinity (kJ/mol)
CC(=O)Oc1cccc(C(=[OH+])OCC=O)c1  O     854
CC(=[OH+])Oc1cccc(C(=O)OCC=O)c1  O     839
CC(=O)Oc1cccc(C(=O)[OH+]CC=O)c1  O     788